## Electron affinities of radicals (computed, gas phase, 298.15 K, from a machine-learned potential, ±0.5 kcal/mol)

radical                    anion                       electron affinity (kcal/mol)
CNC(=O)[C](N)CF            CNC(=O)[C-](N)CF            30.5
CC(=O)[CH]OCC1CC1          CC(=O)[CH-]OCC1CC1          33.1
CNC(=O)C([NH])CF           CNC(=O)C([NH-])CF           39.5
[CH2]C(=O)COCC1CC1         [CH2-]C(=O)COCC1CC1         45.6
[CH2]C(=O)P(C)C            [CH2-]C(=O)P(C)C            51.1
[CH2]S(=O)(=O)C1(OC)CS1    [CH2-]S(=O)(=O)C1(OC)CS1    59.4
[S]CSCS                    [S-]CSCS                    60.1
N#CC1CCCCC1[S]             N#CC1CCCCC1[S-]             60.7
[NH]c1cc([N+](=O)[O-])no1  [NH-]c1cc([N+](=O)[O-])no1  67.2
C[N]C(=O)C(N)CF            C[N-]C(=O)C(N)CF            68.5
CC(=O)c1nsnc1[S]           CC(=O)c1nsnc1[S-]           71.5
[O]B(O)C1CCCSC1            [O-]B(O)C1CCCSC1            72.0
[C]#Cc1nsnc1SC             [C-]#Cc1nsnc1SC             85.3